Enthalpies of isomers, computed (gas phase, 298.15 K):

C14H15NO (±1.1 kJ/mol)

isomer	ΔH relative to the lowest isomer listed (kJ/mol)
COc1ccc([C@@H]2C[C@@H]2/C=C/CC#N)cc1	0.0
COc1ccc([C@@H]2C[C@H]2/C=C/CC#N)cc1	1.0
COc1ccc([C@@H]2C[C@H]2/C=C\CC#N)cc1	1.9
COc1ccc([C@@H]2C[C@@H]2/C=C\CC#N)cc1	4.0

C7H8N2O2 (±2 kJ/mol)

isomer	ΔH relative to the lowest isomer listed (kJ/mol)
NC(=O)c1cncc(CO)c1	0.0
CC(=O)Oc1cncc(N)c1	7.8

C9H15NO (±0.9 kJ/mol)

isomer	ΔH relative to the lowest isomer listed (kJ/mol)
CC(C)(C)/N=C/C=C/[C@@H]1CO1	0.0
CC(C)(C)/N=C/C=C\[C@@H]1CO1	12.0
CC(C)(C)/N=C\C=C\[C@@H]1CO1	26.6
CC(C)(C)/N=C\C=C/[C@@H]1CO1	36.7

C5H9NO (±0.7 kJ/mol)

isomer	ΔH relative to the lowest isomer listed (kJ/mol)
C=C(C)/C=[N+](/C)[O-]	0.0
C=C(C)/C=[N+](\C)[O-]	22.8